Isomers (computed, gas phase, 298.15 K, machine-learned potential, ±1 kJ/mol)

C11H12ClN:

| isomer | ΔH relative to the lowest isomer listed (kJ/mol) |
| --- | --- |
| ClC/C=C\C=N/Cc1ccccc1 | 25.5 |
| ClC/C=C/C=N\Cc1ccccc1 | 15.6 |
| ClC/C=C\C=N\Cc1ccccc1 | 8.9 |
| ClC/C=C/C=N/Cc1ccccc1 | 0.0 |

C6H10:

| isomer | ΔH relative to the lowest isomer listed (kJ/mol) |
| --- | --- |
| C#CCC(C)C | 46.1 |
| C=C[C@@H]1C[C@@H]1C | 31.5 |
| CC1=C[C@@H](C)C1 | 20.5 |
| C=CCC(=C)C | 0.0 |

C9H17NO2:

| isomer | ΔH relative to the lowest isomer listed (kJ/mol) |
| --- | --- |
| CC(=O)N[C@H]1CC[C@@H](CO)CC1 | 4.3 |
| CC(=O)N[C@H]1CC[C@H](CO)CC1 | 0.0 |